Calculated positions (Å), relaxed molecules. Atoms in the order of the SMILES, hydrogens last

CO[C@](O)(C#N)CC(=O)O

17
CO[C@](O)(C#N)CC(=O)O
C 0.265 1.380 1.915
O 0.587 0.500 0.841
C -0.497 -0.227 0.346
O -1.550 0.572 -0.079
C -1.050 -1.111 1.412
N -1.424 -1.829 2.237
C 0.079 -1.100 -0.769
C 0.558 -0.257 -1.919
O 0.038 0.769 -2.291
O 1.616 -0.794 -2.532
H -0.479 2.111 1.607
H -0.104 0.818 2.773
H 1.192 1.879 2.176
H -1.255 0.976 -0.912
H 0.895 -1.703 -0.383
H -0.700 -1.764 -1.143
H 1.829 -0.220 -3.280

Bonds of each atom but hydrogen, with their lengths:
C1: O2 1.425, H11 1.088, H12 1.090, H13 1.085
O2: C1 1.425, C3 1.396
C3: O2 1.396, O4 1.388, C5 1.491, C7 1.529
O4: C3 1.388, H14 0.972
C5: C3 1.491, N6 1.156
N6: C5 1.156
C7: C3 1.529, C8 1.504, H15 1.086, H16 1.090
C8: C7 1.504, O9 1.209, O10 1.335
O9: C8 1.209
O10: C8 1.335, H17 0.967

Double bond: C8=O9
Triple bond: C5#N6

Angles: C1–O2–C3 114°, O2–C3–O4 113°, O2–C3–C5 110°, O2–C3–C7 105°, O4–C3–C5 106°, O4–C3–C7 113°, C5–C3–C7 109°, C3–C5–N6 177°, C3–C7–C8 111°, C7–C8–O9 125°, C7–C8–O10 112°, O9–C8–O10 123°

C#Cc1ccc(-c2ccc(C#N)cc2)cc1

25
C#Cc1ccc(-c2ccc(C#N)cc2)cc1
C 3.350 -4.534 -1.713
C 2.659 -3.608 -1.362
C 1.846 -2.508 -0.947
C 1.050 -2.606 0.198
C 0.268 -1.535 0.600
C 0.254 -0.342 -0.130
C -0.584 0.795 0.301
C -1.232 1.601 -0.641
C -2.021 2.668 -0.244
C -2.175 2.948 1.114
C -2.991 4.050 1.531
N -3.650 4.942 1.867
C -1.534 2.154 2.067
C -0.747 1.089 1.658
C 1.049 -0.252 -1.276
C 1.837 -1.318 -1.680
H 3.959 -5.347 -2.021
H 1.045 -3.526 0.763
H -0.359 -1.633 1.475
H -1.136 1.374 -1.694
H -2.527 3.280 -0.978
H -1.650 2.380 3.117
H -0.235 0.492 2.399
H 1.070 0.670 -1.840
H 2.456 -1.234 -2.562

Bonds of each atom but hydrogen, with their lengths:
C1: C2 1.208, H17 1.061
C2: C1 1.208, C3 1.429
C3: C2 1.429, C4 1.398, C16 1.398
C4: C3 1.398, C5 1.386, H18 1.080
C5: C4 1.386, C6 1.399, H19 1.081
C6: C5 1.399, C7 1.477, C15 1.398
C7: C6 1.477, C8 1.399, C14 1.398
C8: C7 1.399, C9 1.385, H20 1.081
C9: C8 1.385, C10 1.395, H21 1.081
C10: C9 1.395, C11 1.433, C13 1.396
C11: C10 1.433, N12 1.159
N12: C11 1.159
C13: C10 1.396, C14 1.386, H22 1.080
C14: C7 1.398, C13 1.386, H23 1.081
C15: C6 1.398, C16 1.386, H24 1.081
C16: C3 1.398, C15 1.386, H25 1.081

Triple bonds: C1#C2, C11#N12
Aromatic bonds: C3:C4, C3:C16, C4:C5, C5:C6, C6:C15, C7:C8, C7:C14, C8:C9, C9:C10, C10:C13, C13:C14, C15:C16

Angles: C1–C2–C3 180°, C2–C3–C4 121°, C2–C3–C16 120°, C4–C3–C16 119°, C3–C4–C5 120°, C4–C5–C6 121°, C5–C6–C7 121°, C5–C6–C15 119°, C7–C6–C15 121°, C6–C7–C8 121°, C6–C7–C14 121°, C8–C7–C14 119°, C7–C8–C9 121°, C8–C9–C10 120°, C9–C10–C11 120°, C9–C10–C13 120°, C11–C10–C13 120°, C10–C11–N12 180°, C10–C13–C14 120°, C7–C14–C13 121°, C6–C15–C16 121°, C3–C16–C15 120°

C=C/C=N\O

10
C=C/C=N\O
C -1.050 -1.256 0.886
C -0.132 -0.351 0.526
C -0.145 0.247 -0.799
N 0.668 1.122 -1.265
O 1.640 1.477 -0.321
H -1.045 -1.702 1.869
H -1.823 -1.570 0.199
H 0.642 -0.038 1.211
H -0.912 -0.053 -1.501
H 2.157 2.125 -0.802

Bonds of each atom but hydrogen, with their lengths:
C1: C2 1.338, H6 1.079, H7 1.081
C2: C1 1.338, C3 1.454, H8 1.080
C3: C2 1.454, N4 1.282, H9 1.082
N4: C3 1.282, O5 1.401
O5: N4 1.401, H10 0.958

Double bonds: C1=C2, C3=N4

Angles: C1–C2–C3 121°, C2–C3–N4 127°, C3–N4–O5 112°

CC/C=C\C=N\OC(C)=O

21
CC/C=C\C=N\OC(C)=O
C 3.459 -1.413 0.725
C 2.383 -1.465 -0.359
C 2.025 -0.093 -0.836
C 0.836 0.523 -0.745
C -0.355 -0.059 -0.160
N -1.428 0.641 -0.137
O -2.450 -0.114 0.473
C -3.651 0.544 0.567
C -3.723 1.943 0.036
O -4.556 -0.054 1.072
H 4.347 -0.895 0.366
H 3.096 -0.882 1.604
H 3.753 -2.417 1.027
H 2.759 -2.039 -1.208
H 1.508 -1.994 0.014
H 2.837 0.466 -1.289
H 0.724 1.530 -1.123
H -0.355 -1.061 0.254
H -4.733 2.302 0.200
H -3.002 2.579 0.542
H -3.477 1.961 -1.022

Bonds of each atom but hydrogen, with their lengths:
C1: C2 1.528, H11 1.089, H12 1.089, H13 1.089
C2: C1 1.528, C3 1.496, H14 1.092, H15 1.088
C3: C2 1.496, C4 1.342, H16 1.085
C4: C3 1.342, C5 1.449, H17 1.081
C5: C4 1.449, N6 1.281, H18 1.084
N6: C5 1.281, O7 1.409
O7: N6 1.409, C8 1.373
C8: O7 1.373, C9 1.498, O10 1.197
C9: C8 1.498, H19 1.084, H20 1.086, H21 1.086
O10: C8 1.197

Double bonds: C3=C4, C5=N6, C8=O10

Angles: C1–C2–C3 111°, C2–C3–C4 128°, C3–C4–C5 125°, C4–C5–N6 118°, C5–N6–O7 109°, N6–O7–C8 114°, O7–C8–C9 118°, O7–C8–O10 117°, C9–C8–O10 125°

COC(=O)C=C=Cc1ccc(C(F)(F)F)cc1

26
COC(=O)C=C=Cc1ccc(C(F)(F)F)cc1
C 1.758 -4.321 -0.433
O 0.669 -3.402 -0.299
C -0.212 -3.731 0.656
O -0.116 -4.708 1.355
C -1.321 -2.756 0.772
C -1.432 -1.697 0.009
C -1.529 -0.633 -0.749
C -0.925 0.670 -0.439
C -0.138 0.863 0.702
C 0.424 2.099 0.964
C 0.209 3.161 0.086
C 0.795 4.502 0.410
F 0.096 5.126 1.370
F 0.814 5.316 -0.650
F 2.052 4.399 0.858
C -0.567 2.984 -1.050
C -1.130 1.740 -1.308
H 2.323 -4.374 0.494
H 1.388 -5.311 -0.682
H 2.371 -3.927 -1.235
H -2.047 -2.977 1.543
H -2.089 -0.713 -1.674
H 0.034 0.037 1.378
H 1.035 2.244 1.844
H -0.727 3.807 -1.730
H -1.733 1.599 -2.195

Bonds of each atom but hydrogen, with their lengths:
C1: O2 1.431, H18 1.087, H19 1.086, H20 1.084
O2: C1 1.431, C3 1.340
C3: O2 1.340, O4 1.205, C5 1.481
O4: C3 1.205
C5: C3 1.481, C6 1.310, H21 1.082
C6: C5 1.310, C7 1.310
C7: C6 1.310, C8 1.469, H22 1.084
C8: C7 1.469, C9 1.399, C17 1.394
C9: C8 1.399, C10 1.383, H23 1.081
C10: C9 1.383, C11 1.395, H24 1.081
C11: C10 1.395, C12 1.499, C16 1.387
C12: C11 1.499, F13 1.341, F14 1.337, F15 1.338
F13: C12 1.341
F14: C12 1.337
F15: C12 1.338
C16: C11 1.387, C17 1.390, H25 1.080
C17: C8 1.394, C16 1.390, H26 1.082

Double bonds: C3=O4, C5=C6, C6=C7
Aromatic bonds: C8:C9, C8:C17, C9:C10, C10:C11, C11:C16, C16:C17

Angles: C1–O2–C3 114°, O2–C3–O4 124°, O2–C3–C5 113°, O4–C3–C5 123°, C3–C5–C6 123°, C5–C6–C7 179°, C6–C7–C8 125°, C7–C8–C9 122°, C7–C8–C17 119°, C9–C8–C17 119°, C8–C9–C10 120°, C9–C10–C11 120°, C10–C11–C12 119°, C10–C11–C16 120°, C12–C11–C16 121°, C11–C12–F13 112°, C11–C12–F14 112°, C11–C12–F15 112°, F13–C12–F14 107°, F13–C12–F15 107°, F14–C12–F15 107°, C11–C16–C17 120°, C8–C17–C16 121°

COCCCCCCO

25
COCCCCCCO
C -1.663 0.331 2.516
O -1.094 0.328 1.224
C -0.534 1.585 0.883
C 0.025 1.529 -0.524
C 1.397 0.863 -0.652
C 1.521 -0.612 -0.253
C 1.092 -1.631 -1.309
C -0.388 -1.657 -1.659
O -1.220 -1.904 -0.545
H -2.444 1.091 2.593
H -2.097 -0.651 2.679
H -0.904 0.524 3.278
H -1.317 2.349 0.952
H 0.251 1.844 1.604
H 0.118 2.558 -0.877
H -0.720 1.054 -1.164
H 2.091 1.441 -0.037
H 1.743 0.977 -1.683
H 2.573 -0.804 -0.035
H 0.982 -0.797 0.676
H 1.367 -2.626 -0.954
H 1.657 -1.453 -2.230
H -0.678 -0.731 -2.168
H -0.573 -2.470 -2.360
H -1.185 -1.137 0.042

Bonds of each atom but hydrogen, with their lengths:
C1: O2 1.412, H10 1.092, H11 1.086, H12 1.093
O2: C1 1.412, C3 1.418
C3: O2 1.418, C4 1.515, H13 1.096, H14 1.097
C4: C3 1.515, C5 1.530, H15 1.092, H16 1.091
C5: C4 1.530, C6 1.533, H17 1.093, H18 1.093
C6: C5 1.533, C7 1.529, H19 1.091, H20 1.090
C7: C6 1.529, C8 1.521, H21 1.092, H22 1.095
C8: C7 1.521, O9 1.412, H23 1.096, H24 1.089
O9: C8 1.412, H25 0.966

Angles: C1–O2–C3 112°, O2–C3–C4 110°, C3–C4–C5 115°, C4–C5–C6 118°, C5–C6–C7 116°, C6–C7–C8 116°, C7–C8–O9 113°

NCN1C=CNC=C1

17
NCN1C=CNC=C1
N 1.749 -0.889 -1.337
C 0.647 -0.056 -1.774
N -0.319 0.376 -0.763
C -1.060 -0.688 -0.190
C -1.454 -0.700 1.085
N -1.184 0.375 1.965
C -0.162 1.233 1.497
C 0.228 1.239 0.221
H 2.293 -0.411 -0.629
H 1.402 -1.738 -0.911
H 0.091 -0.596 -2.538
H 1.057 0.844 -2.230
H -1.346 -1.481 -0.864
H -2.071 -1.495 1.473
H -1.056 0.086 2.921
H 0.230 1.944 2.204
H 0.954 1.956 -0.133

Bonds of each atom but hydrogen, with their lengths:
N1: C2 1.449, H9 1.013, H10 1.011
C2: N1 1.449, N3 1.464, H11 1.088, H12 1.089
N3: C2 1.464, C4 1.418, C8 1.419
C4: N3 1.418, C5 1.335, H13 1.079
C5: C4 1.335, N6 1.415, H14 1.079
N6: C5 1.415, C7 1.414, H15 1.007
C7: N6 1.414, C8 1.334, H16 1.077
C8: N3 1.419, C7 1.334, H17 1.080

Double bonds: C4=C5, C7=C8

Angles: N1–C2–N3 118°, C2–N3–C4 114°, C2–N3–C8 114°, C4–N3–C8 112°, N3–C4–C5 123°, C4–C5–N6 122°, C5–N6–C7 113°, N6–C7–C8 122°, N3–C8–C7 123°

CC(=O)N/C=C\[C@H]1C[C@H]1P(C)C

28
CC(=O)N/C=C\[C@H]1C[C@H]1P(C)C
C -3.362 -1.736 1.430
C -1.968 -2.310 1.386
O -1.751 -3.502 1.450
N -0.960 -1.383 1.288
C 0.387 -1.738 1.216
C 1.373 -0.839 1.147
C 1.142 0.624 1.199
C 2.245 1.586 0.887
C 1.093 1.461 -0.077
P 1.378 0.648 -1.678
C 1.452 2.152 -2.732
C -0.339 0.110 -2.048
H -3.397 -0.683 1.157
H -3.991 -2.308 0.755
H -3.755 -1.856 2.437
H -1.205 -0.414 1.206
H 0.553 -2.803 1.215
H 2.387 -1.204 1.058
H 0.451 0.952 1.968
H 3.187 1.154 0.578
H 2.321 2.488 1.474
H 0.376 2.276 -0.073
H 2.363 2.706 -2.505
H 1.486 1.861 -3.781
H 0.591 2.804 -2.573
H -0.597 -0.730 -1.404
H -0.400 -0.227 -3.082
H -1.060 0.917 -1.899

Bonds of each atom but hydrogen, with their lengths:
C1: C2 1.508, H13 1.088, H14 1.086, H15 1.088
C2: C1 1.508, O3 1.213, N4 1.373
O3: C2 1.213
N4: C2 1.373, C5 1.395, H16 1.003
C5: N4 1.395, C6 1.336, H17 1.078
C6: C5 1.336, C7 1.482, H18 1.081
C7: C6 1.482, C8 1.496, C9 1.527, H19 1.085
C8: C7 1.496, C9 1.507, H20 1.081, H21 1.079
C9: C7 1.527, C8 1.507, P10 1.818, H22 1.086
P10: C9 1.818, C11 1.838, C12 1.837
C11: P10 1.838, H23 1.090, H24 1.089, H25 1.092
C12: P10 1.837, H26 1.089, H27 1.089, H28 1.092

Double bonds: C2=O3, C5=C6

Angles: C1–C2–O3 123°, C1–C2–N4 115°, O3–C2–N4 122°, C2–N4–C5 123°, N4–C5–C6 123°, C5–C6–C7 123°, C6–C7–C8 121°, C6–C7–C9 121°, C8–C7–C9 60°, C7–C8–C9 61°, C7–C9–C8 59°, C7–C9–P10 119°, C8–C9–P10 119°, C9–P10–C11 98°, C9–P10–C12 99°, C11–P10–C12 99°